Bonds broken and formed (computed, gas phase, 298.15 K, bond dissociation enthalpies in kcal/mol, machine-learned potential, ±0.6 kcal/mol)

O=C1CC(c2ccc([N+](=O)[O-])cc2)CO1 + CCl (chloromethane) -> C (methane) + O=C1OCC(c2ccc([N+](=O)[O-])cc2)C1Cl
Broken: H-C in O=C1CC(c2ccc([N+](=O)[O-])cc2)CO1 95.7, C-Cl in CCl (chloromethane) 83.6
Formed: H-C in C (methane) 104.7, C-Cl in O=C1OCC(c2ccc([N+](=O)[O-])cc2)C1Cl 76.0
ΔH = 179.3 - 180.7 = -1.4 kcal/mol

COCc1ncns1 + CCl (chloromethane) -> CCOC + Clc1ncns1
Broken: C-C in COCc1ncns1 101.6, C-Cl in CCl (chloromethane) 83.6
Formed: C-C in CCOC 87.2, C-Cl in Clc1ncns1 93.9
ΔH = 185.2 - 181.1 = 4.1 kcal/mol

COc1ccc(C(O)C=CC(=O)C(=O)O)cc1 + C (methane) -> CC(=O)O (acetic acid) + COc1ccc(C(O)C=CC=O)cc1
Broken: C-C in COc1ccc(C(O)C=CC(=O)C(=O)O)cc1 80.8, C-H in C (methane) 104.7
Formed: C-C in CC(=O)O (acetic acid) 93.8, C-H in COc1ccc(C(O)C=CC=O)cc1 90.4
ΔH = 185.5 - 184.2 = 1.3 kcal/mol